**Geometry, calculated (isolated molecules, Å, at the energy minimum)**

46
C17H24N2O3
C -1.5991 0.6457 -2.5629
C -3.2417 -0.4216 -1.0342
H -0.6337 -1.9999 -2.6510
H 4.5391 -2.1595 1.0109
C -0.7772 -0.3836 -0.4194
C -1.6348 2.3403 1.9525
H -2.3010 -1.8254 -3.1757
H -1.9486 -2.6720 -1.6762
C -1.7902 0.9876 1.3762
H 3.9838 0.3500 -0.7460
H -1.5273 -1.7568 1.1405
H 1.0720 -2.1364 1.7503
H -0.4521 -2.4477 -0.0791
H 0.3395 -0.6124 2.2120
H 3.1632 -1.9713 2.0934
H -0.7061 5.2864 2.8825
H -3.4282 -1.1644 -0.2611
H 3.0673 -0.5119 -1.9847
C -1.1422 4.3234 2.6795
H 2.4548 -2.2611 -0.3111
H -3.9317 -0.6007 -1.8593
O -0.9928 0.8767 0.3039
C 2.8200 -1.2909 0.0435
H 0.8579 0.7454 -1.3274
C 0.5959 -1.2400 1.3599
N -2.2183 3.9664 3.3355
H 0.8947 -0.9959 -1.6197
H 4.5130 -1.2392 -1.2917
C 1.5453 -0.4804 0.3798
H -2.3987 0.6316 -3.3035
H -0.6529 0.5483 -3.0953
C 3.6363 -0.6340 -1.0645
C -1.6516 -1.8304 -2.3003
H -1.6169 1.6138 -2.0633
H -3.4693 0.5590 -0.6204
C 3.7024 -1.5111 1.2672
C 1.9495 0.8105 0.9525
H 4.1091 -0.5617 1.6171
C -0.7170 3.3235 1.7711
N 2.2886 1.8297 1.3840
C -0.6481 -1.5689 0.5361
H 0.1417 3.3114 1.1268
C -1.8090 -0.4960 -1.5645
O -2.5207 0.1512 1.8344
C 0.6723 -0.2273 -0.8800
O -2.5370 2.6995 2.8816

Structure: CC(C)[C@]1(C#N)CC[C@](OC(=O)c2ccno2)(C(C)(C)C)C1